# Computed conformers (gas phase, atoms numbered as in the SMILES, hydrogens last, ±0.4 kJ/mol)

## CN(C)CC(=O)NCO

conformer,shape,energy above the lowest (kJ/mol)
1,C1-N2-C4-C5 -162°; N2-C4-C5-O6 -152°; C4-C5-N7-C8 -175°; C5-N7-C8-O9 62°; N7-C8-O9-H21 -67°; hydrogen bond O9-H···O6 2.30 Å,0.0
2,C1-N2-C4-C5 -78°; N2-C4-C5-O6 163°; C4-C5-N7-C8 -173°; C5-N7-C8-O9 63°; N7-C8-O9-H21 -66°; hydrogen bond O9-H···O6 2.29 Å,1.0
3,C1-N2-C4-C5 172°; N2-C4-C5-O6 112°; C4-C5-N7-C8 9°; C5-N7-C8-O9 76°; N7-C8-O9-H21 -67°; hydrogen bond O9-H···N2 1.95 Å,8.3
4,C1-N2-C4-C5 59°; N2-C4-C5-O6 68°; C4-C5-N7-C8 173°; C5-N7-C8-O9 -63°; N7-C8-O9-H21 68°; hydrogen bond O9-H···O6 2.28 Å,18.5

## CN(C)CC(=O)NC[N+](=O)[O-]

conformer,shape,energy above the lowest (kJ/mol)
1,C1-N2-C4-C5 -76°; N2-C4-C5-O6 153°; C4-C5-N7-C8 174°; C5-N7-C8-N9 -82°; N7-C8-N9-O10 -4°,0.0
2,C1-N2-C4-C5 -79°; N2-C4-C5-O6 161°; C4-C5-N7-C8 -167°; C5-N7-C8-N9 80°; N7-C8-N9-O10 3°,4.0
3,C1-N2-C4-C5 169°; N2-C4-C5-O6 122°; C4-C5-N7-C8 8°; C5-N7-C8-N9 85°; N7-C8-N9-O10 16°,19.2

## CN(C)CNC(=O)CC(=O)OO

conformer,shape,energy above the lowest (kJ/mol)
1,C1-N2-C4-N5 -70°; N2-C4-N5-C6 109°; C4-N5-C6-O7 5°; N5-C6-C8-C9 40°; C6-C8-C9-O10 -55°; hydrogen bond N5-H···O10 2.10 Å; hydrogen bond O12-H···O10 1.85 Å,0.0
2,C1-N2-C4-N5 -168°; N2-C4-N5-C6 -108°; C4-N5-C6-O7 -3°; N5-C6-C8-C9 30°; C6-C8-C9-O10 -52°; hydrogen bond N5-H···O10 2.08 Å; hydrogen bond O12-H···O10 1.85 Å,0.3
3,C1-N2-C4-N5 71°; N2-C4-N5-C6 -112°; C4-N5-C6-O7 -7°; N5-C6-C8-C9 -119°; C6-C8-C9-O10 102°; hydrogen bond O12-H···O7 1.76 Å,7.3
4,C1-N2-C4-N5 -166°; N2-C4-N5-C6 58°; C4-N5-C6-O7 -175°; N5-C6-C8-C9 -81°; C6-C8-C9-O10 157°; hydrogen bond O12-H···O10 1.83 Å,9.8

## CN(C)CNC(=O)CC(F)(F)F

conformer,shape,energy above the lowest (kJ/mol)
1,C1-N2-C4-N5 -64°; N2-C4-N5-C6 96°; C4-N5-C6-O7 4°; N5-C6-C8-C9 55°; C6-C8-C9-F10 172°,0.0
2,C1-N2-C4-N5 64°; N2-C4-N5-C6 -100°; C4-N5-C6-O7 3°; N5-C6-C8-C9 48°; C6-C8-C9-F10 52°,1.6
3,C1-N2-C4-N5 -70°; N2-C4-N5-C6 108°; C4-N5-C6-O7 7°; N5-C6-C8-C9 59°; C6-C8-C9-F10 -70°,3.2
4,C1-N2-C4-N5 -167°; N2-C4-N5-C6 -108°; C4-N5-C6-O7 -2°; N5-C6-C8-C9 49°; C6-C8-C9-F10 -69°,4.6